Computed bonds broken and formed (gas phase, 298.15 K, bond dissociation enthalpies in kJ/mol, ±2 kJ/mol)

NC(=O)c1ccncc1F + F (hydrogen fluoride) → Fc1ccncc1F + NC=O (formamide); broken C-C in NC(=O)c1ccncc1F 425.9, F-H in F (hydrogen fluoride) 570.3; formed C-F in Fc1ccncc1F 520.4, C-H in NC=O (formamide) 392.6; ΔH 996.2 - 913.0 = 83.2 kJ/mol